Calculated geometry and vibrations (isolated molecules, Å, at the energy minimum)

**C#CNC(=S)NN, C3H5N3S**

Harmonic vibrations (cm^-1): 80, 98, 135, 193, 256, 345, 401, 438, 483, 497, 519, 633, 636, 699, 802, 1024, 1077, 1237, 1246, 1374, 1379, 1516, 1551, 1709, 2203, 3459, 3468, 3526, 3615, 3633
Zero-point energy: 229 kJ/mol
Entropy at 298.15 K (vibrations below 60 cm^-1 counted as 60): 373.3 J/(mol K)
Rotational constants (GHz): 3.756, 1.521, 1.089

12
C3H5N3S
C 1.713 1.376 1.701
C 0.686 0.763 1.552
N -0.445 0.072 1.325
C -0.814 -0.432 0.094
S -2.238 -1.254 -0.097
N 0.065 -0.193 -0.888
N -0.124 -0.613 -2.207
H 2.612 1.918 1.856
H -1.098 -0.098 2.071
H 0.912 0.319 -0.705
H -0.253 -1.620 -2.186
H -1.015 -0.238 -2.516

**CSc1[nH]cnc1C[C@H]1CC[C@H](P(C)C)C1, C12H21N2PS**

Harmonic vibrations (cm^-1): 26, 36, 52, 71, 75, 99, 120, 128, 158, 159, 198, 212, 216, 226, 238, 270, 302, 322, 329, 368, 396, 441, 502, 525, 577, 643, 670, 688, 697, 717, 727, 741, 790, 821, 840, 844, 862, 876, 901, 915, 933, 946, 954, 962, 971, 978, 991, 1006, 1049, 1066, 1079, 1091, 1128, 1155, 1188, 1200, 1205, 1252, 1267, 1284, 1296, 1307, 1312, 1321, 1328, 1339, 1347, 1351, 1355, 1364, 1397, 1460, 1466, 1468, 1472, 1478, 1480, 1481, 1488, 1490, 1496, 1510, 1513, 1590, 3007, 3018, 3020, 3022, 3035, 3041, 3048, 3050, 3073, 3082, 3085, 3090, 3101, 3106, 3107, 3123, 3125, 3143, 3154, 3256, 3666
Zero-point energy: 831 kJ/mol
Entropy at 298.15 K (vibrations below 60 cm^-1 counted as 60): 575.8 J/(mol K)
Rotational constants (GHz): 0.648, 0.269, 0.223

37
C12H21N2PS
C 1.043 1.580 2.355
S 0.680 0.006 3.176
C 1.675 -1.087 2.264
N 3.016 -1.290 2.544
C 3.470 -2.219 1.672
N 2.526 -2.629 0.856
C 1.394 -1.933 1.216
C 0.101 -2.137 0.509
C 0.164 -1.753 -0.973
C -1.177 -2.000 -1.663
C -2.052 -0.807 -1.243
C -1.062 0.351 -0.942
P -1.379 1.809 -2.018
C -2.925 2.430 -1.241
C -0.197 3.007 -1.276
C 0.342 -0.246 -1.172
H 2.098 1.828 2.438
H 0.747 1.540 1.311
H 0.456 2.338 2.871
H 3.524 -0.854 3.291
H 4.490 -2.564 1.673
H -0.672 -1.560 1.021
H -0.177 -3.191 0.583
H 0.975 -2.316 -1.436
H -1.031 -1.986 -2.744
H -1.620 -2.960 -1.400
H -2.634 -1.045 -0.353
H -2.765 -0.546 -2.028
H -1.167 0.663 0.103
H -3.188 3.395 -1.674
H -3.743 1.739 -1.444
H -2.816 2.544 -0.161
H 0.825 2.692 -1.483
H -0.334 3.089 -0.195
H -0.343 3.990 -1.723
H 1.098 0.182 -0.512
H 0.661 -0.059 -2.201

**CSc1[nH]cnc1C[C@H]1CC[C@@H](P(C)C)C1, C12H21N2PS**

Harmonic vibrations (cm^-1): 14, 23, 37, 58, 78, 90, 94, 128, 143, 145, 193, 197, 208, 211, 230, 265, 284, 328, 336, 365, 406, 423, 498, 517, 528, 604, 671, 688, 703, 716, 728, 760, 781, 814, 824, 840, 866, 876, 906, 909, 942, 953, 963, 974, 975, 984, 991, 1013, 1052, 1074, 1100, 1121, 1133, 1163, 1183, 1203, 1225, 1266, 1272, 1280, 1291, 1307, 1313, 1326, 1329, 1333, 1346, 1350, 1354, 1374, 1393, 1460, 1466, 1468, 1472, 1476, 1478, 1481, 1490, 1490, 1494, 1511, 1515, 1590, 2994, 3004, 3020, 3022, 3029, 3030, 3037, 3045, 3052, 3079, 3087, 3088, 3106, 3108, 3109, 3124, 3125, 3145, 3156, 3258, 3667
Zero-point energy: 830 kJ/mol
Entropy at 298.15 K (vibrations below 60 cm^-1 counted as 60): 585.2 J/(mol K)
Rotational constants (GHz): 0.665, 0.224, 0.201

37
C12H21N2PS
C 1.325 1.921 -2.771
S -0.171 1.537 -3.719
C -1.408 1.812 -2.531
N -1.950 3.064 -2.293
C -2.899 2.915 -1.342
N -3.009 1.666 -0.949
C -2.085 0.961 -1.688
C -1.903 -0.505 -1.504
C -1.348 -0.854 -0.127
C -1.178 -2.360 0.102
C -0.071 -2.503 1.172
C 0.503 -1.082 1.382
P 2.325 -1.075 1.626
C 2.554 0.671 2.157
C 2.412 -1.884 3.274
C 0.055 -0.313 0.138
H 2.161 1.799 -3.456
H 1.302 2.946 -2.412
H 1.434 1.232 -1.938
H -1.704 3.903 -2.785
H -3.483 3.740 -0.972
H -1.225 -0.881 -2.274
H -2.867 -0.999 -1.642
H -2.021 -0.442 0.630
H -0.858 -2.826 -0.833
H -2.110 -2.838 0.397
H -0.454 -2.907 2.108
H 0.708 -3.186 0.826
H 0.030 -0.627 2.261
H 1.858 0.943 2.953
H 3.573 0.813 2.514
H 2.401 1.338 1.309
H 1.734 -1.416 3.991
H 2.155 -2.938 3.179
H 3.430 -1.821 3.657
H 0.081 0.769 0.268
H 0.703 -0.571 -0.709

**N[C@H](Cl)C(=O)OCC(F)(F)F, C4H5ClF3NO2**

Harmonic vibrations (cm^-1): 21, 43, 69, 98, 140, 217, 229, 280, 304, 362, 364, 411, 489, 541, 572, 619, 645, 732, 781, 809, 862, 958, 983, 1074, 1138, 1207, 1214, 1231, 1240, 1304, 1323, 1330, 1448, 1471, 1500, 1652, 1821, 3093, 3156, 3162, 3536, 3639
Zero-point energy: 276 kJ/mol
Entropy at 298.15 K (vibrations below 60 cm^-1 counted as 60): 444.6 J/(mol K)
Rotational constants (GHz): 1.923, 0.430, 0.399

16
C4H5ClF3NO2
N -1.607 1.874 1.844
C -0.424 1.576 1.156
Cl 0.260 2.955 0.134
C -0.680 0.478 0.147
O -1.726 0.307 -0.414
O 0.421 -0.259 -0.052
C 0.279 -1.243 -1.068
C 1.552 -2.051 -1.072
F 1.471 -2.982 -2.027
F 2.621 -1.299 -1.321
F 1.751 -2.671 0.090
H -1.510 2.671 2.453
H -2.384 1.997 1.211
H 0.391 1.323 1.823
H -0.563 -1.900 -0.862
H 0.149 -0.775 -2.041